Interaction energies, computed (isolated molecules, molecules kept rigid in the shapes that they have in contact, zero with the same shapes far apart, ±0.4 kJ/mol):

**CC#COC and CN(C)C, C···N**

distance (Å): interaction energy (kJ/mol)
3.09: -9
3.29: -17
3.49: -19
3.69: -18
3.89: -16
4.19: -12
4.49: -9
4.99: -5
5.49: -3
6.49: -1
7.49: -1
9.49: 0

**CC(N)=S and CC(=O)O, S···H**

1.80: -25
2.00: -60
2.20: -68
2.40: -64
2.60: -56
2.90: -42
3.20: -31
3.70: -19
4.20: -12
5.20: -5
6.20: -3
8.20: -1

**N/N=C/F and c1ccsc1, C···S**

3.34: -13
3.54: -19
3.74: -20
3.94: -19
4.14: -17
4.44: -14
4.74: -11
5.24: -7
5.74: -5
6.74: -2
7.74: -1
9.74: 0

**c1ccsc1 and CCCC, S···C**

3.51: -6
3.71: -12
3.91: -13
4.11: -13
4.31: -11
4.61: -8
4.91: -6
5.41: -4
5.91: -2
6.91: -1
7.91: 0
9.91: 0

**CC(=O)CF and CO, O···H**

1.54: -10
1.74: -25
1.94: -29
2.14: -27
2.34: -23
2.64: -18
2.94: -13
3.44: -8
3.94: -5
4.94: -2
5.94: -1
7.94: 0

**C[S@@](=O)C(Cl)Cl and CC, S···C**

3.45: -4
3.65: -9
3.85: -10
4.05: -10
4.25: -8
4.55: -6
4.85: -4
5.35: -2
5.85: -1
6.85: -1
7.85: 0
9.85: 0